Geometry (calculated, gas phase, Å, at the energy minimum)

37
C14H19N3Si
C 0.581 1.941 0.080
H -0.877 -1.648 -3.430
H 4.174 0.678 -0.517
H -1.978 2.205 -1.972
C 1.004 -1.017 1.867
C 2.105 0.482 -1.059
C 3.168 1.037 -0.350
C -0.363 0.619 3.308
H 2.308 -0.306 -1.774
H -0.426 2.299 0.270
H 1.449 3.278 1.516
H -0.901 1.316 3.936
H -1.056 1.857 -3.433
H -0.347 -2.255 0.036
C -1.781 -0.701 -0.444
H -2.333 0.056 0.122
H -2.605 -3.185 0.470
C 2.933 2.042 0.579
H -2.534 -1.271 -1.000
C -2.105 -2.578 1.223
N -1.067 -0.025 2.371
C -1.092 -1.645 0.556
H -2.543 0.967 -3.094
H 0.508 -1.977 -2.391
C 1.636 2.500 0.789
H 0.623 -0.752 -3.654
C -0.040 -1.185 -2.904
H 1.609 -1.690 1.275
C 0.790 0.915 -0.854
C -0.368 -0.866 1.622
H -2.854 -1.988 1.749
Si -0.665 0.118 -1.719
C -1.653 1.406 -2.640
N 1.639 -0.349 2.816
H -1.624 -3.243 1.940
N 0.933 0.504 3.565
H 3.753 2.462 1.144
SMILES: C[C@@H](C[Si](C)(C)c1ccccc1)c1cnncn1

32
C10H16N4OSi
C 1.212 0.348 -0.717
N -3.172 2.520 0.898
H 3.346 0.350 2.037
H -1.511 -0.055 1.764
H -1.798 0.900 -3.270
H -0.535 2.054 -2.835
H -0.110 0.536 -3.627
H -2.590 2.748 -1.144
N -1.937 0.721 1.277
C -1.070 -1.637 -1.373
H 0.999 0.864 1.357
H -0.360 -2.173 -2.006
H -1.106 -2.141 -0.407
C 1.248 -1.204 1.260
C -2.814 1.618 1.786
C -0.779 0.992 -2.895
H 1.515 1.358 -1.011
H 3.299 1.477 0.675
N -0.023 -2.709 2.198
O 1.166 -3.332 1.788
H -3.161 1.571 2.804
C 1.590 0.163 0.762
C -1.699 1.058 -0.045
C 1.917 -2.382 1.223
H 1.816 -0.337 -1.325
H 2.881 -2.680 0.855
Si -0.595 0.165 -1.235
H -2.057 -1.727 -1.828
C 3.071 0.460 0.988
C -2.484 2.176 -0.237
H 3.693 -0.214 0.396
N 0.049 -1.489 1.884
SMILES: C[C@@H](C[Si](C)(C)c1cnc[nH]1)c1conn1

45
C20H23NSi
H 3.063 -3.076 -1.076
C -0.320 3.332 0.718
H -3.650 -0.067 -2.114
C 1.844 -0.441 2.285
H 2.649 1.476 2.827
H -1.285 0.881 -3.863
C -0.919 1.028 -0.682
H -0.481 -2.761 -2.022
C -1.480 1.172 3.519
H 1.065 -2.257 1.466
H 1.734 -3.801 -1.994
C -1.642 -0.060 1.449
H 0.183 4.051 -1.228
C 2.269 0.333 -0.343
C -0.238 -1.987 -1.283
Si -1.228 -0.471 -1.805
H -3.233 -1.739 -2.490
C 2.396 0.807 2.016
H 1.666 -0.745 3.307
H -0.732 3.170 3.393
H 3.036 2.160 0.476
C -1.816 -0.001 2.808
H -3.401 -1.226 -0.811
C -1.131 1.052 0.735
C -0.719 0.013 -3.528
N -0.465 2.090 -1.336
C 2.612 1.191 0.697
H 2.420 0.646 -1.369
C 1.292 -1.826 -1.224
H -1.893 -0.966 0.916
H -0.896 -0.810 -4.223
H -1.616 1.203 4.591
C -0.810 2.229 1.452
H -2.206 -0.857 3.342
C -3.046 -0.918 -1.795
H 0.336 0.283 -3.569
H 1.624 -1.351 -2.152
C -0.179 3.220 -0.638
C 1.505 -1.294 1.241
C -0.988 2.266 2.856
C 1.980 -3.187 -1.127
C 1.705 -0.916 -0.088
H -0.595 -2.375 -0.323
H -0.064 4.252 1.226
H 1.653 -3.724 -0.236
SMILES: C[C@@H](C[Si](C)(C)c1nccc2ccccc12)c1ccccc1

42
C16H20F2N2OSi
C 0.017 3.060 1.239
H 1.600 -1.262 1.814
H 1.775 -1.448 -3.618
H 1.122 -3.552 2.509
C -0.355 -0.532 1.689
H -0.331 -2.616 -0.125
H 0.689 -2.695 -3.010
H 1.349 -3.042 0.080
F -0.855 3.965 0.726
C 0.325 -2.811 2.554
F 0.441 3.557 2.432
H 1.877 0.876 0.673
H -3.008 2.675 -2.382
H 1.183 1.855 -2.086
H -0.606 -3.321 2.304
C -2.187 1.998 -2.186
O 2.623 1.034 0.072
H -3.624 0.259 2.065
Si 1.180 -1.022 -1.252
C 0.150 1.534 -2.030
C -0.161 0.224 -1.650
H 0.253 -2.445 3.577
C 0.651 -2.197 0.125
H -1.834 -1.089 -1.283
N 0.155 0.684 1.466
H 0.877 2.976 0.577
C -0.665 1.737 1.461
C 1.547 -2.072 -2.753
N -2.524 0.756 -1.830
C 0.619 -1.679 1.575
H 3.204 0.285 -1.728
H -2.650 2.528 1.629
C 2.758 -0.085 -0.799
H -2.110 -1.705 2.105
H 2.398 -2.731 -2.575
H 3.486 -0.803 -0.395
C -1.717 -0.715 1.924
C -1.522 -0.092 -1.576
H -0.661 3.453 -2.588
C -0.872 2.432 -2.303
C -2.032 1.644 1.665
C -2.563 0.384 1.905
SMILES: C[C@@H](C[Si@](C)(CO)c1cccnc1)c1cccc(C(F)F)n1

29
C12H12N4S
C 0.588 -3.278 1.709
C 1.678 -2.445 1.891
N -2.013 -1.217 -2.384
S -0.484 -1.680 -2.805
C -1.378 2.878 -1.872
H -2.401 2.629 -1.592
C -0.687 0.483 -1.900
N -1.966 -0.015 -1.904
H 2.330 2.026 1.166
H -0.280 2.788 0.586
H -1.464 -3.463 1.089
H -1.328 2.936 -2.958
C -0.784 -1.449 0.887
C 1.795 1.092 1.183
C 0.506 0.821 0.813
H -1.730 -1.082 0.512
H -1.487 1.516 0.506
H 2.614 -2.824 2.277
C 0.308 -0.584 1.050
H 0.676 -4.326 1.955
N 0.256 -0.310 -2.377
H 0.614 2.088 -1.617
C -0.632 -2.785 1.213
N 2.410 -0.057 1.629
C 1.520 -1.100 1.556
H -1.136 3.859 -1.464
C -0.407 1.836 -1.328
C -0.468 1.780 0.212
H 3.351 -0.117 1.965
SMILES: C[C@@H](Cc1c[nH]c2ccccc12)c1nnsn1